# Conformers, calculated (gas phase, atoms numbered as in the SMILES, hydrogens last, from a machine-learned potential, ±0.1 kcal/mol)

## NC(=O)[C@H]1N[C@@H]1[C@@H](O)c1cncc(N)n1

{"conformer": "1", "shape": "H16-N1-C2-O3 -168°; N1-C2-C4-N5 -7°; N5-C6-C7-O8 -38°; C6-C7-O8-H22 115°; C6-C7-C9-C10 71°; hydrogen bond O8-H···N15 1.97 Å", "relative_energy_kcal_per_mol": 0.00}
{"conformer": "2", "shape": "H16-N1-C2-O3 -8°; N1-C2-C4-N5 -8°; N5-C6-C7-O8 -38°; C6-C7-O8-H22 116°; C6-C7-C9-C10 68°; hydrogen bond O8-H···N15 1.96 Å", "relative_energy_kcal_per_mol": 0.01}
{"conformer": "3", "shape": "H16-N1-C2-O3 -173°; N1-C2-C4-N5 162°; N5-C6-C7-O8 72°; C6-C7-O8-H22 -53°; C6-C7-C9-C10 -112°; hydrogen bond N5-H···O3 2.27 Å", "relative_energy_kcal_per_mol": 0.95}
{"conformer": "4", "shape": "H16-N1-C2-O3 -8°; N1-C2-C4-N5 162°; N5-C6-C7-O8 -169°; C6-C7-O8-H22 108°; C6-C7-C9-C10 75°; hydrogen bond N5-H···O3 2.27 Å; hydrogen bond O8-H···N15 2.00 Å", "relative_energy_kcal_per_mol": 1.22}
{"conformer": "5", "shape": "H16-N1-C2-O3 -168°; N1-C2-C4-N5 -8°; N5-C6-C7-O8 74°; C6-C7-O8-H22 92°; C6-C7-C9-C10 90°; hydrogen bond O8-H···N15 2.12 Å", "relative_energy_kcal_per_mol": 1.67}

## NC(=O)[C@H]1N[C@H]2[C@H](C(=O)Nc3nnno3)S[C@H]2O1

{"conformer": "1", "shape": "H19-N1-C2-O3 -13°; N1-C2-C4-N5 -161°; C6-C7-C8-O9 3°; C7-C8-N10-C11 2°; C8-N10-C11-N12 -2°", "relative_energy_kcal_per_mol": 0.00}
{"conformer": "2", "shape": "H19-N1-C2-O3 -11°; N1-C2-C4-N5 -163°; C6-C7-C8-O9 1°; C7-C8-N10-C11 3°; C8-N10-C11-N12 177°", "relative_energy_kcal_per_mol": 0.61}
{"conformer": "3", "shape": "H19-N1-C2-O3 -10°; N1-C2-C4-N5 -164°; C6-C7-C8-O9 -7°; C7-C8-N10-C11 174°; C8-N10-C11-N12 -178°", "relative_energy_kcal_per_mol": 1.64}
{"conformer": "4", "shape": "H19-N1-C2-O3 166°; N1-C2-C4-N5 -84°; C6-C7-C8-O9 -1°; C7-C8-N10-C11 4°; C8-N10-C11-N12 -3°", "relative_energy_kcal_per_mol": 2.64}

## NC(=O)[C@H]1N[C@H]2[C@@H](O1)S[C@H]2C(=O)Nc1nnno1

{"conformer": "1", "shape": "H19-N1-C2-O3 -167°; N1-C2-C4-N5 172°; S9-C10-C11-O12 4°; C10-C11-N13-C14 -9°; C11-N13-C14-N15 8°", "relative_energy_kcal_per_mol": 0.00}
{"conformer": "2", "shape": "H19-N1-C2-O3 -170°; N1-C2-C4-N5 168°; S9-C10-C11-O12 -80°; C10-C11-N13-C14 -175°; C11-N13-C14-N15 177°; hydrogen bond N5-H···O3 2.13 Å; hydrogen bond N13-H···N5 1.84 Å", "relative_energy_kcal_per_mol": 0.84}
{"conformer": "3", "shape": "H19-N1-C2-O3 -169°; N1-C2-C4-N5 172°; S9-C10-C11-O12 -84°; C10-C11-N13-C14 -177°; C11-N13-C14-N15 1°; hydrogen bond N5-H···O3 2.13 Å; hydrogen bond N13-H···N5 1.83 Å", "relative_energy_kcal_per_mol": 2.62}
{"conformer": "4", "shape": "H19-N1-C2-O3 -172°; N1-C2-C4-N5 -149°; S9-C10-C11-O12 -173°; C10-C11-N13-C14 174°; C11-N13-C14-N15 -170°", "relative_energy_kcal_per_mol": 4.45}

## NC(=O)[C@H]1N[C@@H]2[C@H](O1)S[C@@H]2C(=O)Nc1nnno1

{"conformer": "1", "shape": "H19-N1-C2-O3 -4°; N1-C2-C4-N5 -140°; S9-C10-C11-O12 -174°; C10-C11-N13-C14 -164°; C11-N13-C14-N15 158°", "relative_energy_kcal_per_mol": 0.00}
{"conformer": "2", "shape": "H19-N1-C2-O3 -6°; N1-C2-C4-N5 -117°; S9-C10-C11-O12 43°; C10-C11-N13-C14 179°; C11-N13-C14-N15 178°; hydrogen bond N13-H···N5 1.99 Å", "relative_energy_kcal_per_mol": 2.53}
{"conformer": "3", "shape": "H19-N1-C2-O3 -169°; N1-C2-C4-N5 -162°; S9-C10-C11-O12 148°; C10-C11-N13-C14 -179°; C11-N13-C14-N15 1°; hydrogen bond N13-H···O3 1.92 Å", "relative_energy_kcal_per_mol": 3.04}
{"conformer": "4", "shape": "H19-N1-C2-O3 -7°; N1-C2-C4-N5 -161°; S9-C10-C11-O12 -165°; C10-C11-N13-C14 -170°; C11-N13-C14-N15 -20°", "relative_energy_kcal_per_mol": 3.34}
{"conformer": "5", "shape": "H19-N1-C2-O3 -172°; N1-C2-C4-N5 -95°; S9-C10-C11-O12 -3°; C10-C11-N13-C14 12°; C11-N13-C14-N15 -7°", "relative_energy_kcal_per_mol": 3.49}